## Enthalpies of isomers of C14H18OS2 (calculated, isolated molecules, 298.15 K, machine-learned potential, ±0.3 kcal/mol)

isomer: enthalpy above the lowest of these (kcal/mol)
- O[C@H](c1ccccc1)[C@H]1CSC[C@H]2CCS[C@@H]21: 0.0
- O[C@H](c1ccccc1)[C@H]1CSC[C@H]2CCS[C@H]21: 1.1
- O[C@H](c1ccccc1)[C@@H]1CSC[C@H]2CCS[C@H]21: 1.3
- O[C@H](c1ccccc1)[C@@H]1CSC[C@H]2CCS[C@@H]21: 2.6